Computed geometry (isolated molecules, Å, at the energy minimum):

32
C11H17N3S
H -1.3364 3.6243 1.8461
H 2.0638 -0.4746 -1.5915
C 0.6113 1.1033 -1.8269
H 0.0962 2.5066 -0.2285
H 0.7048 -3.8453 0.0925
N -2.9431 2.2340 1.9885
C -1.8869 0.4280 2.2553
C 1.0452 -1.7653 0.5811
C -1.6466 2.6011 1.9645
C 0.3015 -1.4616 -2.2379
S 0.8286 1.3027 2.2409
C 1.2713 0.8476 0.5376
N -3.1185 0.9097 2.1641
H -3.7510 2.8225 1.9073
H 1.1389 1.4786 -2.7025
C 0.9481 1.9040 -0.5418
H -0.4486 -0.3230 0.0828
H -0.4586 1.1638 -2.0372
H -1.7289 -0.6261 2.4100
H 1.7898 2.5797 -0.6821
C 0.9819 -0.3384 -1.4846
H -0.7080 -2.7979 -0.0991
H -0.7901 -1.3256 -2.1628
H 0.7444 -1.8476 1.6273
N 0.7498 -2.7249 -1.6552
C -0.9096 1.4445 2.1331
H 2.1311 -1.8806 0.5321
H 0.5688 -1.4531 -3.2954
H 0.3736 -3.5006 -2.1818
C 0.3821 -2.8618 -0.2474
H 2.3529 0.7035 0.6128
C 0.6423 -0.4274 -0.0013

Structure: c1n[nH]cc1S[C@@H]1CC[C@@H]2CNCC[C@H]21